## Reaction enthalpies from bond strengths, calculated (gas phase, 298.15 K, bond dissociation enthalpies in kcal/mol, ±0.5 kcal/mol)

CSc1ccc(C)cc1C#N + S (hydrogen sulfide) -> Cc1ccc(S)c(C#N)c1 + CS (methanethiol): ΔH 1.9 kcal/mol
  broken: C-S in CSc1ccc(C)cc1C#N 87.3, S-H in S (hydrogen sulfide) 90.9
  formed: C-S in Cc1ccc(S)c(C#N)c1 90.2, S-H in CS (methanethiol) 86.1

O=C(S)Cc1ccco1 + ClCl (chlorine) -> Clc1ccco1 (2-chlorofuran) + O=C(S)CCl: ΔH -12.8 kcal/mol
  broken: C-C in O=C(S)Cc1ccco1 106.6, Cl-Cl in ClCl (chlorine) 57.8
  formed: C-Cl in Clc1ccco1 (2-chlorofuran) 101.1, C-Cl in O=C(S)CCl 76.1

CC(C)c1csc(S)n1 + Br (hydrogen bromide) -> CC(C)c1csc(Br)n1 + S (hydrogen sulfide): ΔH 4.4 kcal/mol
  broken: C-S in CC(C)c1csc(S)n1 86.4, Br-H in Br (hydrogen bromide) 87.2
  formed: C-Br in CC(C)c1csc(Br)n1 78.3, S-H in S (hydrogen sulfide) 90.9

[C-]#[N+]C (methyl isocyanide) + F (hydrogen fluoride) -> [C-]#[N+]CF + [H][H] (hydrogen): ΔH 23.8 kcal/mol
  broken: C-H in [C-]#[N+]C (methyl isocyanide) 95.8, F-H in F (hydrogen fluoride) 136.3
  formed: C-F in [C-]#[N+]CF 104.2, H-H in [H][H] (hydrogen) 104.1

CC(N=O)c1ccc(C#N)cc1 + S (hydrogen sulfide) -> N#Cc1ccc(S)cc1 + CCN=O: ΔH 5.1 kcal/mol
  broken: C-C in CC(N=O)c1ccc(C#N)cc1 71.6, S-H in S (hydrogen sulfide) 90.9
  formed: C-S in N#Cc1ccc(S)cc1 88.1, C-H in CCN=O 69.3